Distorted molecules: computed positions (Å), relaxed positions (Å), forces (kJ/mol/Å, ±0.9) and work on the way back, half of force times distance (kJ/mol); atoms in the order of the SMILES, hydrogens last

C[C@H](CC(F)(F)F)OC(=O)C[C@H]1CO1

C1: at (1.010, -1.315, 1.369); relaxed (1.010, -1.315, 1.369); force (6.7, 3.7, 8.1); work (0.0)
C2: at (1.281, -0.036, 0.604); relaxed (1.281, -0.036, 0.604); force (-4.2, 4.0, -31.3); work (0.0)
C3: at (1.861, 1.038, 1.502); relaxed (1.861, 1.038, 1.502); force (41.9, 60.6, 80.7); work (0.0)
C4: at (2.374, 2.254, 0.778); relaxed (2.374, 2.254, 0.778); force (90.6, 156.2, 26.3); work (0.0)
F5: at (3.268, 1.927, -0.166); relaxed (3.268, 1.927, -0.166); force (-33.3, 77.8, 123.0); work (0.0)
F6: at (3.173, 3.333, 1.889); relaxed (2.989, 3.083, 1.632); force (-221.0, -299.5, -307.4); work (97.3)
F7: at (1.408, 2.955, 0.179); relaxed (1.408, 2.955, 0.179); force (115.4, -5.7, 97.7); work (0.0)
O8: at (0.037, 0.485, 0.095); relaxed (0.037, 0.485, 0.095); force (5.3, 4.1, 5.1); work (0.0)
C9: at (-0.401, -0.059, -1.050); relaxed (-0.401, -0.059, -1.050); force (-3.0, -7.4, -10.3); work (0.0)
O10: at (0.205, -0.891, -1.678); relaxed (0.205, -0.891, -1.678); force (-1.1, 5.9, 5.3); work (0.0)
C11: at (-1.750, 0.489, -1.434); relaxed (-1.750, 0.489, -1.434); force (3.2, -0.3, 1.5); work (0.0)
C12: at (-2.834, -0.528, -1.167); relaxed (-2.834, -0.528, -1.167); force (-4.4, -2.6, 0.9); work (0.0)
C13: at (-2.658, -1.961, -1.383); relaxed (-2.658, -1.961, -1.383); force (-3.9, 1.8, 1.7); work (0.0)
O14: at (-2.622, -1.401, -0.059); relaxed (-2.622, -1.401, -0.059); force (1.5, 0.1, -0.5); work (0.0)
H15: at (0.535, -2.045, 0.719); relaxed (0.535, -2.045, 0.719); force (0.7, 3.4, -1.9); work (0.0)
H16: at (0.352, -1.118, 2.213); relaxed (0.352, -1.118, 2.213); force (-1.2, 0.2, 0.6); work (0.0)
H17: at (1.945, -1.734, 1.739); relaxed (1.945, -1.734, 1.739); force (-0.6, 0.0, -0.2); work (0.0)
H18: at (1.938, -0.231, -0.242); relaxed (1.938, -0.231, -0.242); force (-0.8, -2.4, -0.1); work (0.0)
H19: at (2.707, 0.624, 2.048); relaxed (2.707, 0.624, 2.048); force (-0.7, -0.2, 3.4); work (0.0)
H20: at (1.116, 1.368, 2.226); relaxed (1.116, 1.368, 2.226); force (3.8, -1.0, 0.1); work (0.0)
H21: at (-1.733, 0.730, -2.496); relaxed (-1.733, 0.730, -2.496); force (0.1, 0.8, -1.0); work (0.0)
H22: at (-1.948, 1.394, -0.865); relaxed (-1.948, 1.394, -0.865); force (-0.8, 0.2, 0.1); work (0.0)
H23: at (-3.843, -0.133, -1.226); relaxed (-3.843, -0.133, -1.226); force (2.3, 0.3, -0.5); work (0.0)
H24: at (-1.708, -2.326, -1.744); relaxed (-1.708, -2.326, -1.744); force (2.6, -1.0, -1.1); work (0.0)
H25: at (-3.530, -2.568, -1.588); relaxed (-3.530, -2.568, -1.588); force (1.2, 0.4, -0.1); work (0.0)

Sum of the work: 97.3 kJ/mol. Energy above the relaxed shape: 143.4 kJ/mol

CC(O)(O)c1ccc(F)cc1

C1: at (-1.094, 0.324, -2.282); relaxed (-1.017, 0.320, -2.137); force (117.7, 97.2, 403.0); work (33.6)
C2: at (-1.410, -0.341, -0.875); relaxed (-1.265, -0.253, -0.753); force (477.4, 716.2, 213.6); work (79.2)
O3: at (-2.473, 0.315, -0.094); relaxed (-2.360, 0.379, -0.131); force (-90.8, -40.5, -400.7); work (1.0)
O4: at (-1.586, -1.569, -1.002); relaxed (-1.542, -1.621, -0.951); force (-115.4, -666.2, -9.9); work (14.5)
C5: at (0.004, -0.115, 0.098); relaxed (-0.069, -0.061, 0.159); force (-425.1, 515.0, 53.6); work (31.1)
C6: at (1.083, -0.869, 0.130); relaxed (1.029, -0.910, 0.027); force (-1406.3, -507.9, -1499.3); work (125.6)
C7: at (1.989, -0.886, 0.849); relaxed (2.154, -0.748, 0.825); force (2089.5, 55.6, 1105.5); work (163.0)
C8: at (2.271, 0.273, 1.745); relaxed (2.160, 0.278, 1.753); force (-365.5, -150.2, -33.4); work (19.8)
F9: at (3.330, 0.541, 2.612); relaxed (3.241, 0.439, 2.534); force (-201.9, -90.4, -176.5); work (20.5)
C10: at (0.979, 0.980, 1.864); relaxed (1.091, 1.139, 1.907); force (974.0, 329.8, 750.0); work (96.9)
C11: at (0.070, 1.061, 1.031); relaxed (-0.028, 0.966, 1.099); force (434.9, -1032.2, -770.3); work (1.5)
H12: at (-0.115, 0.043, -2.552); relaxed (-0.157, -0.164, -2.594); force (88.7, -136.9, -61.1); work (13.6)
H13: at (-0.828, 1.386, -2.121); relaxed (-0.832, 1.388, -2.064); force (-141.1, -11.5, -25.2); work (-0.4)
H14: at (-1.825, 0.009, -2.928); relaxed (-1.890, 0.140, -2.764); force (-159.6, -5.9, -193.2); work (-11.0)
H15: at (-3.151, 0.358, -0.892); relaxed (-3.109, 0.286, -0.726); force (130.6, 20.7, 278.1); work (25.1)
H16: at (-1.495, -1.983, -0.118); relaxed (-1.672, -2.012, -0.082); force (-29.0, 6.0, -82.4); work (1.0)
H17: at (0.922, -1.681, -0.824); relaxed (0.997, -1.709, -0.700); force (99.9, 140.2, 255.8); work (17.6)
H18: at (3.011, -1.545, 0.499); relaxed (3.011, -1.400, 0.741); force (-278.8, 146.2, 142.9); work (27.9)
H19: at (1.015, 1.833, 2.590); relaxed (1.137, 1.924, 2.648); force (9.9, -85.4, -6.0); work (-3.5)
H20: at (-0.727, 1.405, 1.003); relaxed (-0.878, 1.622, 1.207); force (-1209.2, 700.1, 55.8); work (172.9)

Sum of the work: 829.7 kJ/mol. Energy above the relaxed shape: 820.0 kJ/mol